**Computed conformers of Cc1nc(F)c(C(N)=O)nc1C(C)(C)C (isolated molecules, atoms numbered as in the SMILES, hydrogens last, machine-learned potential, ±0.004 eV)**

| conformer | shape | ΔE (eV) |
| --- | --- | --- |
| 1 | C4-C6-C7-N8 177°; C6-C7-N8-H19 178°; N10-C11-C12-C13 9° | 0.000 |
| 2 | C4-C6-C7-N8 -2°; C6-C7-N8-H19 180°; N10-C11-C12-C13 -13° | 0.124 |